**Geometry and vibrations, calculated (isolated molecules, Å, at the energy minimum)**

N/C=C/C(F)(F)F, C3H4F3N

11
C3H4F3N
N -1.4877 1.1202 -0.9621
C -0.4496 0.2669 -0.6748
C 0.0856 0.0731 0.5350
C 1.2569 -0.8062 0.7352
F 1.7004 -1.3530 -0.4047
F 0.9848 -1.8217 1.5743
F 2.2938 -0.1482 1.2824
H -2.0178 0.9161 -1.7886
H -2.0476 1.4345 -0.1894
H -0.0233 -0.2309 -1.5340
H -0.2956 0.5492 1.4267

Frequencies (harmonic, cm-1): 74, 176, 198, 380, 404, 410, 420, 521, 562, 587, 698, 808, 881, 992, 1082, 1136, 1158, 1281, 1306, 1347, 1405, 1662, 1748, 3203, 3209, 3597, 3711
Zero-point energy: 2.043 eV
Entropy at 298.15 K (vibrations below 60 cm^-1 counted as 60): 346.3 J/(mol K)
Rotational constants (GHz): 5.337, 1.509, 1.478

N/C=C\[C@@H]1CO1, C4H7NO

13
C4H7NO
N -1.2698 0.0747 1.3272
C -0.3684 1.0684 0.9830
C 0.6314 0.9703 0.0928
C 0.9999 -0.2381 -0.6725
C 0.0351 -1.0082 -1.4657
O 0.5092 -1.5148 -0.2117
H -0.9451 -0.8589 1.1272
H -1.6760 0.1718 2.2403
H -0.5451 2.0218 1.4619
H 1.2263 1.8522 -0.0932
H 2.0335 -0.2826 -0.9960
H 0.3701 -1.5631 -2.3322
H -1.0011 -0.6936 -1.4611

Frequencies (harmonic, cm-1): 88, 227, 285, 375, 428, 556, 686, 710, 748, 776, 863, 949, 962, 1024, 1096, 1107, 1157, 1183, 1205, 1283, 1331, 1417, 1468, 1525, 1645, 1724, 3111, 3139, 3183, 3207, 3210, 3552, 3679
Zero-point energy: 2.969 eV
Entropy at 298.15 K (vibrations below 60 cm^-1 counted as 60): 322.3 J/(mol K)
Rotational constants (GHz): 6.773, 3.030, 2.421

N/C=C\CC(=O)O, C4H7NO2

14
C4H7NO2
N 0.9134 1.8013 -0.1298
C 1.5375 0.5948 0.1376
C 0.9230 -0.5065 0.5923
C -0.5594 -0.5479 0.8686
C -1.3255 -0.5629 -0.4241
O -1.5893 0.4182 -1.0791
O -1.6631 -1.8016 -0.8226
H 1.4573 2.4484 -0.6706
H -0.0404 1.7325 -0.4540
H 2.6117 0.5926 0.0119
H 1.5104 -1.3898 0.7845
H -0.8157 -1.4253 1.4548
H -0.8642 0.3485 1.4110
H -2.0956 -1.7022 -1.6804

Frequencies (harmonic, cm-1): 57, 123, 182, 241, 375, 422, 496, 573, 617, 654, 662, 711, 777, 908, 932, 958, 1010, 1100, 1152, 1213, 1264, 1310, 1329, 1401, 1432, 1485, 1676, 1717, 1792, 3055, 3140, 3185, 3224, 3540, 3679, 3765
Zero-point energy: 3.109 eV
Entropy at 298.15 K (vibrations below 60 cm^-1 counted as 60): 353.3 J/(mol K)
Rotational constants (GHz): 4.855, 1.907, 1.537